Calculated forces (±0.9 kJ/mol/Å), one bond to hydrogen stretched or pressed. Atoms in the order of the SMILES, hydrogens last

molecule	bond	relaxed length (Å)	length (Å)	force on H, away from its neighbour (kJ/mol/Å)	energy above the relaxed shape (kJ/mol)
CC(C)OC(=O)CC(F)F	C3–H15	1.091	1.416	-436.0	96.3
CC(=O)CC(=O)[C@@H](O)N(C)C	C11–H24	1.089	1.197	-254.7	15.4
COCO/C=C\Oc1ccccc1	C1–H15	1.089	0.959	615.7	35.4
C=CC/C=C/[C@@H]1C[C@@H]1CO	C4–H16	1.086	1.304	-390.1	52.0
N#Cc1ccc(CN(C=O)Cc2ccco2)cc1	C7–H22	1.089	1.414	-433.5	95.5
C=CC/C(O)=C\c1ccc(C)cc1	C12–H26	1.084	0.998	362.4	14.2
O=C[C@@H](O)/C=C\[N+](=O)[O-]	O4–H12	0.968	1.065	-318.1	17.3